Calculated geometry of CC/C=C/[C@@H]1C[C@@H]1CCO, C9H16O (gas phase, Å, at the energy minimum)

26
C9H16O
C -0.5603 3.0384 -0.6646
C -0.6463 2.1838 -1.9185
C -0.7377 0.7073 -1.6717
C -0.7911 0.1174 -0.4735
C -0.8446 -1.3435 -0.2865
C -1.5028 -1.9335 0.9365
C -0.0169 -2.0384 0.7844
C 0.9106 -1.2999 1.7174
C 2.2728 -1.0035 1.1094
O 2.2522 0.0555 0.1676
H -0.4768 4.0917 -0.9260
H -1.4475 2.9181 -0.0431
H 0.3108 2.7689 -0.0675
H -1.5076 2.4906 -2.5184
H 0.2274 2.3718 -2.5482
H -0.7585 0.0763 -2.5560
H -0.7732 0.7270 0.4225
H -0.9629 -1.9063 -1.2033
H -1.8679 -1.2294 1.6719
H -2.1080 -2.8183 0.8126
H 0.3521 -3.0124 0.4856
H 1.0576 -1.9140 2.6098
H 0.4613 -0.3626 2.0512
H 2.6764 -1.9155 0.6545
H 2.9668 -0.6892 1.8873
H 1.5138 -0.0805 -0.4334

Rotational constants (GHz): 1.696, 0.842, 0.649